## Bond lengths and angles (calculated, gas phase, atoms numbered as in the SMILES, hydrogens last)

### C=CC(=C)S(C)(=O)=O

bond: length (Å)
C1=C2: 1.337
C2-C3: 1.464
C3=C4: 1.338
C3-S5: 1.778
S5-C6: 1.766
S5=O7: 1.434
S5=O8: 1.432

angle: value (degrees)
C1-C2-C3: 127.5
C2-C3-C4: 123.0
C2-C3-S5: 120.7
C4-C3-S5: 116.3
C3-S5-C6: 103.0
C3-S5-O7: 108.7
C3-S5-O8: 108.2
C6-S5-O7: 108.1
C6-S5-O8: 107.7
O7-S5-O8: 119.9

### C=CC[C@H]1CC[C@H](C)C1=O

bond: length (Å)
C1=C2: 1.332
C2-C3: 1.495
C3-C4: 1.524
C4-C5: 1.529
C5-C6: 1.533
C6-C7: 1.529
C7-C8: 1.516
C7-C9: 1.524
C9=O10: 1.207
C9-C4: 1.525

angle: value (degrees)
C1-C2-C3: 124.5
C2-C3-C4: 112.1
C3-C4-C5: 116.7
C3-C4-C9: 112.6
C5-C4-C9: 103.8
C4-C5-C6: 103.8
C5-C6-C7: 104.0
C6-C7-C8: 116.9
C6-C7-C9: 103.3
C8-C7-C9: 113.1
C7-C9-O10: 125.5
C7-C9-C4: 109.4
O10-C9-C4: 125.1

### C=CC[C@H]1CC[C@@H](C)C1=O

bond: length (Å)
C1=C2: 1.332
C2-C3: 1.494
C3-C4: 1.537
C4-C5: 1.532
C5-C6: 1.535
C6-C7: 1.528
C7-C8: 1.515
C7-C9: 1.522
C9=O10: 1.207
C9-C4: 1.527

angle: value (degrees)
C1-C2-C3: 124.6
C2-C3-C4: 111.9
C3-C4-C5: 113.5
C3-C4-C9: 108.7
C5-C4-C9: 104.1
C4-C5-C6: 104.3
C5-C6-C7: 104.0
C6-C7-C8: 117.0
C6-C7-C9: 102.8
C8-C7-C9: 113.2
C7-C9-O10: 125.5
C7-C9-C4: 109.6
O10-C9-C4: 124.8